## Bond strengths, computed (isolated molecules, 298.15 K, some bonds left out, ±0.7 kcal/mol)

### O=C(Nc1nc(B(O)O)c[nH]1)N1CCC2C(CO)CCCC2C1

bond,radicals formed,bond dissociation enthalpy (kcal/mol)
C-N,O=[C]N1CCC2C(CO)CCCC2C1 + [NH]c1nc(B(O)O)c[nH]1,75.5
C-C,O=C(Nc1nc(B(O)O)c[nH]1)N1CCC2[CH]CCCC2C1 + [CH2]O,83.4
N-H,O=C([N]c1nc(B(O)O)c[nH]1)N1CCC2C(CO)CCCC2C1 + hydrogen atom ([H]),86.4
C-N,O=[C]Nc1nc(B(O)O)c[nH]1 + OCC1CCCC2C[N]CCC12,91.0
C-H,O=C(Nc1nc(B(O)O)c[nH]1)N1[CH]C2CCCC(CO)C2CC1 + hydrogen atom ([H]),92.7
C-H,O=C(Nc1nc(B(O)O)c[nH]1)N1[CH]CC2C(CO)CCCC2C1 + hydrogen atom ([H]),92.7
C-O,[CH2]C1CCCC2CN(C(=O)Nc3nc(B(O)O)c[nH]3)CCC12 + hydroxyl radical ([OH]),92.9
C-H,O=C(Nc1nc(B(O)O)c[nH]1)N1CCC2C([CH]O)CCCC2C1 + hydrogen atom ([H]),95.0
C-H,O=C(Nc1nc(B(O)O)c[nH]1)N1CCC2[C](CO)CCCC2C1 + hydrogen atom ([H]),96.3
C-H,O=C(Nc1nc(B(O)O)c[nH]1)N1CC[C]2C(CO)CCCC2C1 + hydrogen atom ([H]),96.9
N-H,O=C(NC1=NC(B(O)O)=C[N]1)N1CCC2C(CO)CCCC2C1 + hydrogen atom ([H]),97.3
C-H,O=C(Nc1nc(B(O)O)c[nH]1)N1CCC2[C](CCCC2CO)C1 + hydrogen atom ([H]),97.8
C-H,O=C(Nc1nc(B(O)O)c[nH]1)N1CCC2C(CO)[CH]CCC2C1 + hydrogen atom ([H]),98.9
C-H,O=C(Nc1nc(B(O)O)c[nH]1)N1CCC2C([CH]CCC2CO)C1 + hydrogen atom ([H]),99.8
C-H,O=C(Nc1nc(B(O)O)c[nH]1)N1CCC2C(CO)C[CH]CC2C1 + hydrogen atom ([H]),99.9
C-H,O=C(Nc1nc(B(O)O)c[nH]1)N1C[CH]C2C(CO)CCCC2C1 + hydrogen atom ([H]),101.1
O-H,[O]CC1CCCC2CN(C(=O)Nc3nc(B(O)O)c[nH]3)CCC12 + hydrogen atom ([H]),105.0
O-H,[O]B(O)c1c[nH]c(NC(=O)N2CCC3C(CO)CCCC3C2)n1 + hydrogen atom ([H]),115.6
C-N,[NH]C(=O)N1CCC2C(CO)CCCC2C1 + OB(O)c1c[nH][c]n1,115.8
C-H,O=C(Nc1nc(B(O)O)[c][nH]1)N1CCC2C(CO)CCCC2C1 + hydrogen atom ([H]),120.8
C-B,O=C(Nc1n[c]c[nH]1)N1CCC2C(CO)CCCC2C1 + O[B]O,127.2
B-O,O=C(Nc1nc([B]O)c[nH]1)N1CCC2C(CO)CCCC2C1 + hydroxyl radical ([OH]),149.3

### O=C(Nc1ncc2nonc2n1)NC1CC(CB(O)O)SCS1

bond,radicals formed,bond dissociation enthalpy (kcal/mol)
C-H,O=C(Nc1ncc2nonc2n1)NC1CC(CB(O)O)S[CH]S1 + hydrogen atom ([H]),89.5
C-H,O=C(N[C]1CC(CB(O)O)SCS1)Nc1ncc2nonc2n1 + hydrogen atom ([H]),92.2
C-H,O=C(Nc1ncc2nonc2n1)NC1C[C](CB(O)O)SCS1 + hydrogen atom ([H]),92.5
C-N,[NH]C(=O)Nc1ncc2nonc2n1 + OB(O)CC1C[CH]SCS1,93.1
C-H,O=C(Nc1ncc2nonc2n1)NC1CC([CH]B(O)O)SCS1 + hydrogen atom ([H]),95.9
C-H,O=C(Nc1ncc2nonc2n1)NC1[CH]C(CB(O)O)SCS1 + hydrogen atom ([H]),97.5
C-N,O=[C]NC1CC(CB(O)O)SCS1 + [NH]c1ncc2nonc2n1,97.6
C-N,O=[C]Nc1ncc2nonc2n1 + [NH]C1CC(CB(O)O)SCS1,103.3
C-B,[CH2]C1CC(NC(=O)Nc2ncc3nonc3n2)SCS1 + O[B]O,104.7
C-H,O=C(Nc1n[c]c2nonc2n1)NC1CC(CB(O)O)SCS1 + hydrogen atom ([H]),106.9
N-H,O=C([N]C1CC(CB(O)O)SCS1)Nc1ncc2nonc2n1 + hydrogen atom ([H]),110.9
N-H,O=C([N]c1ncc2nonc2n1)NC1CC(CB(O)O)SCS1 + hydrogen atom ([H]),111.2
O-H,[O]B(O)CC1CC(NC(=O)Nc2ncc3nonc3n2)SCS1 + hydrogen atom ([H]),115.7
B-O,O=C(Nc1ncc2nonc2n1)NC1CC(C[B]O)SCS1 + hydroxyl radical ([OH]),150.6

### O=C(Nc1ncc[nH]1)Nc1cccc2ccccc12

bond,radicals formed,bond dissociation enthalpy (kcal/mol)
C-N,O=[C]Nc1cccc2ccccc12 + [NH]c1ncc[nH]1,80.2
C-N,O=[C]Nc1ncc[nH]1 + [NH]c1cccc2ccccc12,80.3
N-H,O=C(NC1=NC=C[N]1)Nc1cccc2ccccc12 + hydrogen atom ([H]),83.6
N-H,O=C([N]c1ncc[nH]1)Nc1cccc2ccccc12 + hydrogen atom ([H]),86.1
N-H,O=C([N]c1cccc2ccccc12)Nc1ncc[nH]1 + hydrogen atom ([H]),87.6
C-N,[NH]C(=O)Nc1ncc[nH]1 + [c]1cccc2ccccc12,104.4
C-H,O=C(Nc1ncc[nH]1)Nc1cccc2ccc[c]c12 + hydrogen atom ([H]),111.6
C-H,O=C(Nc1ncc[nH]1)Nc1[c]ccc2ccccc12 + hydrogen atom ([H]),112.9
C-H,O=C(Nc1ncc[nH]1)Nc1cccc2cc[c]cc12 + hydrogen atom ([H]),113.0
C-H,O=C(Nc1ncc[nH]1)Nc1cccc2c[c]ccc12 + hydrogen atom ([H]),113.0
C-H,O=C(Nc1ncc[nH]1)Nc1c[c]cc2ccccc12 + hydrogen atom ([H]),113.1
C-H,O=C(Nc1ncc[nH]1)Nc1cccc2[c]cccc12 + hydrogen atom ([H]),113.3
C-H,O=C(Nc1ncc[nH]1)Nc1cc[c]c2ccccc12 + hydrogen atom ([H]),113.5
C-N,[NH]C(=O)Nc1cccc2ccccc12 + [c]1ncc[nH]1,115.8
C-H,O=C(Nc1n[c]c[nH]1)Nc1cccc2ccccc12 + hydrogen atom ([H]),117.9
C-H,O=C(Nc1nc[c][nH]1)Nc1cccc2ccccc12 + hydrogen atom ([H]),120.7

### O=C(Nc1nccnc1NC1CCc2[nH]cnc21)c1ncsn1

bond,radicals formed,bond dissociation enthalpy (kcal/mol)
C-N,[NH]c1nccnc1NC(=O)c1ncsn1 + [CH]1CCc2[nH]cnc21,68.1
C-N,O=[C]c1ncsn1 + [NH]c1nccnc1NC1CCc2[nH]cnc21,81.2
C-H,O=C(Nc1nccnc1N[C]1CCc2[nH]cnc21)c1ncsn1 + hydrogen atom ([H]),85.6
C-H,O=C(Nc1nccnc1NC1C[CH]c2[nH]cnc21)c1ncsn1 + hydrogen atom ([H]),86.3
N-H,O=C(Nc1nccnc1NC1CCC2=C1N=C[N]2)c1ncsn1 + hydrogen atom ([H]),90.6
N-H,O=C(Nc1nccnc1[N]C1CCc2[nH]cnc21)c1ncsn1 + hydrogen atom ([H]),93.0
N-H,O=C([N]c1nccnc1NC1CCc2[nH]cnc21)c1ncsn1 + hydrogen atom ([H]),93.1
C-H,O=C(Nc1nccnc1NC1[CH]Cc2[nH]cnc21)c1ncsn1 + hydrogen atom ([H]),99.0
C-C,O=[C]Nc1nccnc1NC1CCc2[nH]cnc21 + [c]1ncsn1,102.3
C-N,O=C(Nc1[c]nccn1)c1ncsn1 + [NH]C1CCc2[nH]cnc21,103.2
C-H,O=C(Nc1nc[c]nc1NC1CCc2[nH]cnc21)c1ncsn1 + hydrogen atom ([H]),108.1
C-H,O=C(Nc1n[c]cnc1NC1CCc2[nH]cnc21)c1ncsn1 + hydrogen atom ([H]),110.2
C-N,[NH]C(=O)c1ncsn1 + [c]1nccnc1NC1CCc2[nH]cnc21,110.9
C-H,O=C(Nc1nccnc1NC1CCc2[nH]cnc21)c1n[c]sn1 + hydrogen atom ([H]),112.8
C-H,O=C(Nc1nccnc1NC1CCc2[nH][c]nc21)c1ncsn1 + hydrogen atom ([H]),116.1

### O=C(Nc1nccnn1)c1cccnc1

bond,radicals formed,bond dissociation enthalpy (kcal/mol)
C-N,O=[C]c1cccnc1 + [NH]c1nccnn1,88.6
C-C,O=[C]Nc1nccnn1 + [c]1cccnc1,98.5
N-H,O=C([N]c1nccnn1)c1cccnc1 + hydrogen atom ([H]),104.0
C-H,O=C(Nc1nccnn1)c1[c]nccc1 + hydrogen atom ([H]),104.6
C-H,O=C(Nc1n[c]cnn1)c1cccnc1 + hydrogen atom ([H]),105.5
C-H,O=C(Nc1nccnn1)c1cc[c]nc1 + hydrogen atom ([H]),107.8
C-N,[NH]C(=O)c1cccnc1 + [c]1nccnn1,109.2
C-H,O=C(Nc1nc[c]nn1)c1cccnc1 + hydrogen atom ([H]),110.4
C-H,O=C(Nc1nccnn1)c1[c]ccnc1 + hydrogen atom ([H]),110.8
C-H,O=C(Nc1nccnn1)c1c[c]cnc1 + hydrogen atom ([H]),113.5

### O=C(Nc1ncco1)C1CCOCC1

bond,radicals formed,bond dissociation enthalpy (kcal/mol)
C-N,O=[C]C1CCOCC1 + [NH]c1ncco1,78.3
C-C,O=[C]Nc1ncco1 + [CH]1CCOCC1,88.6
C-H,O=C(Nc1ncco1)[C]1CCOCC1 + hydrogen atom ([H]),93.1
N-H,O=C([N]c1ncco1)C1CCOCC1 + hydrogen atom ([H]),94.5
C-H,O=C(Nc1ncco1)C1C[CH]OCC1 + hydrogen atom ([H]),96.1
C-H,O=C(Nc1ncco1)C1[CH]COCC1 + hydrogen atom ([H]),101.2
C-N,[NH]C(=O)C1CCOCC1 + [c]1ncco1,118.2
C-H,O=C(Nc1n[c]co1)C1CCOCC1 + hydrogen atom ([H]),119.4
C-H,O=C(Nc1nc[c]o1)C1CCOCC1 + hydrogen atom ([H]),122.4

### O=C(Nc1ncncc1F)c1nnnc2c1CCC2

bond,radicals formed,bond dissociation enthalpy (kcal/mol)
C-H,O=C(Nc1ncncc1F)c1nnnc2c1[CH]CC2 + hydrogen atom ([H]),86.6
C-H,O=C(Nc1ncncc1F)c1nnnc2c1CC[CH]2 + hydrogen atom ([H]),88.1
C-N,O=[C]c1nnnc2c1CCC2 + [NH]c1ncncc1F,94.2
C-H,O=C(Nc1ncncc1F)c1nnnc2c1C[CH]C2 + hydrogen atom ([H]),97.3
C-C,O=[C]Nc1ncncc1F + [c]1nnnc2c1CCC2,98.7
N-H,O=C([N]c1ncncc1F)c1nnnc2c1CCC2 + hydrogen atom ([H]),105.6
C-H,O=C(Nc1ncn[c]c1F)c1nnnc2c1CCC2 + hydrogen atom ([H]),108.5
C-H,O=C(Nc1n[c]ncc1F)c1nnnc2c1CCC2 + hydrogen atom ([H]),110.4
C-N,[NH]C(=O)c1nnnc2c1CCC2 + Fc1[c]ncnc1,111.4
C-F,O=C(Nc1[c]cncn1)c1nnnc2c1CCC2 + fluorine atom ([F]),119.7

### O=C(Nc1ncno1)Nc1ccccc1NCc1ccon1

bond,radicals formed,bond dissociation enthalpy (kcal/mol)
C-N,[NH]c1ccccc1NC(=O)Nc1ncno1 + [CH2]c1ccon1,58.5
C-H,O=C(Nc1ncno1)Nc1ccccc1N[CH]c1ccon1 + hydrogen atom ([H]),80.5
C-N,O=[C]Nc1ncno1 + [NH]c1ccccc1NCc1ccon1,81.2
N-H,O=C(Nc1ncno1)Nc1ccccc1[N]Cc1ccon1 + hydrogen atom ([H]),83.5
N-H,O=C([N]c1ccccc1NCc1ccon1)Nc1ncno1 + hydrogen atom ([H]),86.8
C-N,O=[C]Nc1ccccc1NCc1ccon1 + [NH]c1ncno1,89.6
N-H,O=C([N]c1ncno1)Nc1ccccc1NCc1ccon1 + hydrogen atom ([H]),97.0
C-C,[CH2]Nc1ccccc1NC(=O)Nc1ncno1 + [c]1ccon1,100.4
C-N,O=C(Nc1[c]cccc1)Nc1ncno1 + [NH]Cc1ccon1,100.9
C-N,[NH]C(=O)Nc1ccccc1NCc1ccon1 + [c]1ncno1,111.8
C-H,O=C(Nc1ncno1)Nc1c[c]ccc1NCc1ccon1 + hydrogen atom ([H]),112.7
C-H,O=C(Nc1ncno1)Nc1ccc[c]c1NCc1ccon1 + hydrogen atom ([H]),112.9
C-H,O=C(Nc1ncno1)Nc1cc[c]cc1NCc1ccon1 + hydrogen atom ([H]),113.3
C-H,O=C(Nc1ncno1)Nc1[c]cccc1NCc1ccon1 + hydrogen atom ([H]),113.3
C-N,[NH]C(=O)Nc1ncno1 + [c]1ccccc1NCc1ccon1,113.8
C-H,O=C(Nc1n[c]no1)Nc1ccccc1NCc1ccon1 + hydrogen atom ([H]),118.2
C-H,O=C(Nc1ncno1)Nc1ccccc1NCc1c[c]on1 + hydrogen atom ([H]),118.4
C-H,O=C(Nc1ncno1)Nc1ccccc1NCc1[c]con1 + hydrogen atom ([H]),121.6